Enthalpies of isomers of C4H5F3O2S (computed, isolated molecules, 298.15 K, ±0.8 kJ/mol)

isomer               relative enthalpy (kJ/mol)
O/C(=C\S)COC(F)(F)F  0
O/C(=C/S)COC(F)(F)F  15